Calculated bond dissociation enthalpy by substituent (isolated molecules, 298.15 K, from a machine-learned potential, ±0.02 eV)

{"substituent": "trifluoromethyl", "molecule": "O=[N+]([O-])c1cscc1C(F)(F)F", "product": "O=[N+]([O-])c1cs[c]c1C(F)(F)F + [H]", "bond_dissociation_enthalpy_ev": 5.187}
{"substituent": "ethynyl", "molecule": "C#Cc1cscc1[N+](=O)[O-]", "product": "C#Cc1[c]scc1[N+](=O)[O-] + [H]", "bond_dissociation_enthalpy_ev": 5.176}
{"substituent": "methoxycarbonyl", "molecule": "COC(=O)c1cscc1[N+](=O)[O-]", "product": "COC(=O)c1[c]scc1[N+](=O)[O-] + [H]", "bond_dissociation_enthalpy_ev": 5.187}
{"substituent": "methylsulfonyl", "molecule": "CS(=O)(=O)c1cscc1[N+](=O)[O-]", "product": "CS(=O)(=O)c1[c]scc1[N+](=O)[O-] + [H]", "bond_dissociation_enthalpy_ev": 5.224}
{"substituent": "acetoxy", "molecule": "CC(=O)Oc1cscc1[N+](=O)[O-]", "product": "CC(=O)Oc1[c]scc1[N+](=O)[O-] + [H]", "bond_dissociation_enthalpy_ev": 5.176}
{"substituent": "nitro", "molecule": "O=[N+]([O-])c1cscc1[N+](=O)[O-]", "product": "O=[N+]([O-])c1[c]scc1[N+](=O)[O-] + [H]", "bond_dissociation_enthalpy_ev": 5.243}
{"substituent": "tert-butyl", "molecule": "CC(C)(C)c1cscc1[N+](=O)[O-]", "product": "CC(C)(C)c1[c]scc1[N+](=O)[O-] + [H]", "bond_dissociation_enthalpy_ev": 5.059}
{"substituent": "methoxy", "molecule": "COc1cscc1[N+](=O)[O-]", "product": "COc1[c]scc1[N+](=O)[O-] + [H]", "bond_dissociation_enthalpy_ev": 5.151}
{"substituent": "cyano", "molecule": "N#Cc1cscc1[N+](=O)[O-]", "product": "N#Cc1[c]scc1[N+](=O)[O-] + [H]", "bond_dissociation_enthalpy_ev": 5.203}
{"substituent": "methylthio", "molecule": "CSc1cscc1[N+](=O)[O-]", "product": "CSc1[c]scc1[N+](=O)[O-] + [H]", "bond_dissociation_enthalpy_ev": 5.156}
{"substituent": "dimethylamino", "molecule": "CN(C)c1cscc1[N+](=O)[O-]", "product": "CN(C)c1[c]scc1[N+](=O)[O-] + [H]", "bond_dissociation_enthalpy_ev": 5.029}
{"substituent": "ethyl", "molecule": "CCc1cscc1[N+](=O)[O-]", "product": "CCc1[c]scc1[N+](=O)[O-] + [H]", "bond_dissociation_enthalpy_ev": 5.112}

{"substituent": "vinyl", "molecule": "C=Cc1cccc2ccc(C(=O)OC)cc12", "product": "C=Cc1cccc2c[c]c(C(=O)OC)cc12 + [H]", "bond_dissociation_enthalpy_ev": 4.942}
{"substituent": "carboxy", "molecule": "COC(=O)c1ccc2cccc(C(=O)O)c2c1", "product": "COC(=O)c1[c]cc2cccc(C(=O)O)c2c1 + [H]", "bond_dissociation_enthalpy_ev": 4.968}
{"substituent": "methylsulfonyl", "molecule": "COC(=O)c1ccc2cccc(S(C)(=O)=O)c2c1", "product": "COC(=O)c1[c]cc2cccc(S(C)(=O)=O)c2c1 + [H]", "bond_dissociation_enthalpy_ev": 4.970}
{"substituent": "acetamido", "molecule": "COC(=O)c1ccc2cccc(NC(C)=O)c2c1", "product": "COC(=O)c1[c]cc2cccc(NC(C)=O)c2c1 + [H]", "bond_dissociation_enthalpy_ev": 4.947}
{"substituent": "carbamoyl", "molecule": "COC(=O)c1ccc2cccc(C(N)=O)c2c1", "product": "COC(=O)c1[c]cc2cccc(C(N)=O)c2c1 + [H]", "bond_dissociation_enthalpy_ev": 4.965}
{"substituent": "methoxy", "molecule": "COC(=O)c1ccc2cccc(OC)c2c1", "product": "COC(=O)c1[c]cc2cccc(OC)c2c1 + [H]", "bond_dissociation_enthalpy_ev": 4.943}
{"substituent": "trifluoromethyl", "molecule": "COC(=O)c1ccc2cccc(C(F)(F)F)c2c1", "product": "COC(=O)c1[c]cc2cccc(C(F)(F)F)c2c1 + [H]", "bond_dissociation_enthalpy_ev": 4.968}
{"substituent": "bromo", "molecule": "COC(=O)c1ccc2cccc(Br)c2c1", "product": "COC(=O)c1[c]cc2cccc(Br)c2c1 + [H]", "bond_dissociation_enthalpy_ev": 4.961}
{"substituent": "dimethylamino", "molecule": "COC(=O)c1ccc2cccc(N(C)C)c2c1", "product": "COC(=O)c1[c]cc2cccc(N(C)C)c2c1 + [H]", "bond_dissociation_enthalpy_ev": 4.939}
{"substituent": "amino", "molecule": "COC(=O)c1ccc2cccc(N)c2c1", "product": "COC(=O)c1[c]cc2cccc(N)c2c1 + [H]", "bond_dissociation_enthalpy_ev": 4.937}
{"substituent": "ethynyl", "molecule": "C#Cc1cccc2ccc(C(=O)OC)cc12", "product": "C#Cc1cccc2c[c]c(C(=O)OC)cc12 + [H]", "bond_dissociation_enthalpy_ev": 4.952}
{"substituent": "methylthio", "molecule": "COC(=O)c1ccc2cccc(SC)c2c1", "product": "COC(=O)c1[c]cc2cccc(SC)c2c1 + [H]", "bond_dissociation_enthalpy_ev": 4.950}

{"substituent": "bromo", "molecule": "FCc1cc(Br)n[nH]1", "product": "FCC1=CC(Br)=N[N]1 + [H]", "bond_dissociation_enthalpy_ev": 4.472}
{"substituent": "isopropyl", "molecule": "CC(C)c1cc(CF)[nH]n1", "product": "CC(C)C1=N[N]C(CF)=C1 + [H]", "bond_dissociation_enthalpy_ev": 4.467}
{"substituent": "carboxymethyl", "molecule": "O=C(O)Cc1cc(CF)[nH]n1", "product": "O=C(O)CC1=N[N]C(CF)=C1 + [H]", "bond_dissociation_enthalpy_ev": 4.599}
{"substituent": "H", "molecule": "FCc1ccn[nH]1", "product": "FCC1=CC=N[N]1 + [H]", "bond_dissociation_enthalpy_ev": 4.597}
{"substituent": "acetoxy", "molecule": "CC(=O)Oc1cc(CF)[nH]n1", "product": "CC(=O)OC1=N[N]C(CF)=C1 + [H]", "bond_dissociation_enthalpy_ev": 4.388}
{"substituent": "4-methoxyphenyl", "molecule": "COc1ccc(-c2cc(CF)[nH]n2)cc1", "product": "COc1ccc(C2=N[N]C(CF)=C2)cc1 + [H]", "bond_dissociation_enthalpy_ev": 4.207}